**Bonds broken and formed (computed, isolated molecules, 298.15 K, bond dissociation enthalpies in kJ/mol, machine-learned potential, ±3 kJ/mol)**

O=Cc1cccc(C=CCCc2ccccc2)c1 + methane (C) -> CCCC=Cc1cccc(C=O)c1 + benzene (c1ccccc1); broken C-C in O=Cc1cccc(C=CCCc2ccccc2)c1 433, C-H in methane (C) 438; formed C-C in CCCC=Cc1cccc(C=O)c1 376, C-H in benzene (c1ccccc1) 471; ΔH 871 - 847 = 24 kJ/mol